# Bond dissociation enthalpies (calculated, isolated molecules, 298.15 K, ±0.5 kcal/mol)

## NCNC(=O)CC1CC1

bond	radicals formed	bond dissociation enthalpy (kcal/mol)
C-N	[NH2] + [CH2]NC(=O)CC1CC1	82.7
C-N	[CH2]N + [NH]C(=O)CC1CC1	92.9
C-N	[NH]CN + O=[C]CC1CC1	97.3
C-C	NCN[C]=O + [CH2]C1CC1	85.2
C-C	[CH2]C(=O)NCN + [CH]1CC1	95.4
N-H	[NH]CNC(=O)CC1CC1 + [H]	102.7
C-H	N[CH]NC(=O)CC1CC1 + [H]	91.5
N-H	NC[N]C(=O)CC1CC1 + [H]	108.8
C-H	NCNC(=O)[CH]C1CC1 + [H]	91.2
C-H	NCNC(=O)C[C]1CC1 + [H]	106.1
C-H	NCNC(=O)CC1[CH]C1 + [H]	109.0

## CC(CN)(CF)c1ncc(Br)c2ncncc12

bond	radicals formed	bond dissociation enthalpy (kcal/mol)
C-C	[CH3] + NC[C](CF)c1ncc(Br)c2ncncc12	77.0
C-C	C[C](CF)c1ncc(Br)c2ncncc12 + [CH2]N	68.0
C-N	[CH2]C(C)(CF)c1ncc(Br)c2ncncc12 + [NH2]	84.6
C-C	C[C](CN)c1ncc(Br)c2ncncc12 + [CH2]F	76.0
C-F	[CH2]C(C)(CN)c1ncc(Br)c2ncncc12 + [F]	110.5
C-C	C[C](CN)CF + Brc1cn[c]c2cncnc12	92.9
C-Br	CC(CN)(CF)c1nc[c]c2ncncc12 + [Br]	82.8
C-H	[CH2]C(CN)(CF)c1ncc(Br)c2ncncc12 + [H]	100.3
C-H	CC([CH]N)(CF)c1ncc(Br)c2ncncc12 + [H]	91.1
N-H	CC(C[NH])(CF)c1ncc(Br)c2ncncc12 + [H]	101.2
C-H	CC([CH]F)(CN)c1ncc(Br)c2ncncc12 + [H]	98.7
C-H	CC(CN)(CF)c1n[c]c(Br)c2ncncc12 + [H]	109.2
C-H	CC(CN)(CF)c1ncc(Br)c2n[c]ncc12 + [H]	108.9
C-H	CC(CN)(CF)c1ncc(Br)c2ncn[c]c12 + [H]	102.0

## O=C1CCCCN1S

bond	radicals formed	bond dissociation enthalpy (kcal/mol)
N-S	O=C1CCCC[N]1 + [SH]	68.6
C-H	O=C1[CH]CCCN1S + [H]	93.2
C-H	O=C1C[CH]CCN1S + [H]	99.2
C-H	O=C1CC[CH]CN1S + [H]	99.3
C-H	O=C1CCC[CH]N1S + [H]	92.0
S-H	O=C1CCCCN1[S] + [H]	75.7